A relaxed molecule, computed positions (Å). Atoms in the order of the SMILES, hydrogens last

atom x y z
O1 3.513 -4.320 2.793
N2 2.948 -3.638 2.043
O3 2.295 -2.534 2.758
C4 1.572 -1.747 1.881
C5 1.734 -0.372 1.969
C6 0.990 0.455 1.140
C7 0.096 -0.076 0.206
C8 -0.691 0.811 -0.677
C9 -1.217 2.012 -0.195
C10 -1.954 2.848 -1.024
C11 -2.181 2.496 -2.350
C12 -1.664 1.302 -2.840
C13 -0.926 0.466 -2.011
C14 -0.042 -1.465 0.135
C15 0.681 -2.304 0.974
H16 2.441 0.033 2.679
H17 1.127 1.526 1.198
H18 -1.064 2.282 0.842
H19 -2.359 3.770 -0.631
H20 -2.755 3.146 -2.995
H21 -1.828 1.024 -3.872
H22 -0.507 -0.449 -2.405
H23 -0.751 -1.894 -0.560
H24 0.542 -3.374 0.938

SMILES: O=NOc1ccc(-c2ccccc2)cc1